Geometry of Clc1nn[nH]c1C[C@H]1CC[C@@H]2SCC[C@H]12, C10H14ClN3S (computed, gas phase, Å, at the energy minimum)

29
C10H14ClN3S
Cl 1.840 -2.023 2.770
C 1.567 -0.342 2.722
N 2.498 0.559 3.114
N 2.000 1.753 2.947
N 0.762 1.597 2.451
C 0.431 0.297 2.288
C -0.831 -0.206 1.684
C -0.676 -0.569 0.207
C -1.962 -1.103 -0.418
C -1.663 -1.026 -1.910
C -0.954 0.327 -2.070
S 0.336 0.357 -3.346
C 1.606 -0.054 -2.124
C 1.237 0.776 -0.902
C -0.274 0.615 -0.692
H 0.209 2.412 2.253
H -1.155 -1.085 2.243
H -1.614 0.549 1.789
H 0.094 -1.345 0.125
H -2.215 -2.107 -0.076
H -2.796 -0.442 -0.164
H -2.543 -1.108 -2.545
H -0.977 -1.829 -2.189
H -1.672 1.105 -2.321
H 1.584 -1.123 -1.906
H 2.583 0.197 -2.530
H 1.477 1.819 -1.105
H 1.802 0.463 -0.022
H -0.695 1.534 -0.274

Rotational constants (GHz): 0.841, 0.294, 0.277